Calculated electron affinities of radicals (isolated molecules, 298.15 K, ±2 kJ/mol)

radical                              anion                                 electron affinity (kJ/mol)
CCC1CCC([NH])C1                      CCC1CCC([NH-])C1                      85.8
CSCC#CCC[NH]                         CSCC#CCC[NH-]                         101.5
[NH]CC1CC(=O)N(Cl)C1                 [NH-]CC1CC(=O)N(Cl)C1                 137.1
NCC1[CH]C(=O)N(Cl)C1                 NCC1[CH-]C(=O)N(Cl)C1                 203.9
CC(C[S])C[N+](=O)[O-]                CC(C[S-])C[N+](=O)[O-]                248.5
[CH2]C(=O)CC(=O)Nc1cccc(C(C)(C)C)c1  [CH2-]C(=O)CC(=O)Nc1cccc(C(C)(C)C)c1  268.1
CC(=O)CC(=O)[N]c1cccc(C(C)(C)C)c1    CC(=O)CC(=O)[N-]c1cccc(C(C)(C)C)c1    294.3
CC(=O)[CH]C(=O)Nc1cccc(C(C)(C)C)c1   CC(=O)[CH-]C(=O)Nc1cccc(C(C)(C)C)c1   298.2
[C]#Cc1coc(Cl)n1                     [C-]#Cc1coc(Cl)n1                     333.5